Tautomers (computed, gas phase, 298.15 K, ±0.6 kcal/mol)

| tautomer A | tautomer B | ΔH (A to B) (kcal/mol) | ΔG (A to B) (kcal/mol) | B at equilibrium (%) |
| --- | --- | --- | --- | --- |
| C=CCNC=Cc1ccc([N+](=O)[O-])cc1 | C=CCN=CCc1ccc([N+](=O)[O-])cc1 | 1.2 | 1.3 | 9 |
| C=CC(SC=Cc1ccncc1)C(=O)O | C=CC(SC=Cc1ccncc1)=C(O)O | 13.1 | 13.4 | <1 |
| Nc1ccc2cccc(C=O)c2c1 | N=C1C=Cc2cccc(=CO)c2=C1 | 37.8 | 38.0 | <1 |
| Nc1ccc2cccc(C=O)c2c1 | N=C1C=CC2=CC=CC(C=O)C2=C1 | 41.7 | 40.9 | <1 |
| O=CC1CCC(C(F)(F)F)CC1 | OC=C1CCC(C(F)(F)F)CC1 | 7.8 | 8.0 | <1 |